Computed positions (Å), relaxed molecules. Atoms in the order of the SMILES, hydrogens last

# O=[N+]([O-])N1CCO[C@H](c2ccccc2)C1

Double bond: O1=N2
Aromatic bonds: C9:C10, C9:C14, C10:C11, C11:C12, C12:C13, C13:C14

Angles: O1–N2–O3 125°, O1–N2–N4 117°, O3–N2–N4 118°, N2–N4–C5 114°, N2–N4–C15 114°, C5–N4–C15 114°, N4–C5–C6 108°, C5–C6–O7 112°, C6–O7–C8 110°, O7–C8–C9 109°, O7–C8–C15 110°, C9–C8–C15 110°, C8–C9–C10 121°, C8–C9–C14 120°, C10–C9–C14 119°, C9–C10–C11 120°, C10–C11–C12 120°, C11–C12–C13 120°, C12–C13–C14 120°, C9–C14–C13 121°, N4–C15–C8 109°

C8 [C@H]: H20, C9, C15 anticlockwise seen from O7

{"atoms": ["O", "N", "O", "N", "C", "C", "O", "C", "C", "C", "C", "C", "C", "C", "C", "H", "H", "H", "H", "H", "H", "H", "H", "H", "H", "H", "H"],
 "positions": [[-3.08, 0.08, -3.41], [-2.61, -0.47, -2.42], [-2.8, -1.63, -2.1], [-1.85, 0.32, -1.56], [-1.27, 1.5, -2.19], [-0.63, 2.33, -1.1], [0.33, 1.59, -0.37], [-0.29, 0.5, 0.29], [0.73, -0.23, 1.11], [2.07, -0.28, 0.72], [2.99, -1.0, 1.47], [2.58, -1.67, 2.61], [1.25, -1.63, 3.01], [0.33, -0.91, 2.26], [-0.92, -0.44, -0.73], [-2.06, 2.06, -2.68], [-0.52, 1.21, -2.94], [-0.1, 3.17, -1.55], [-1.4, 2.72, -0.43], [-1.09, 0.88, 0.94], [2.38, 0.26, -0.17], [4.02, -1.02, 1.16], [3.3, -2.23, 3.19], [0.93, -2.15, 3.9], [-0.7, -0.86, 2.58], [-0.13, -0.89, -1.34], [-1.47, -1.23, -0.22]]}

# CN(C)C/C(O)=C/c1cccs1

Double bond: C5=C7
Aromatic bonds: C8:C9, C8:S12, C9:C10, C10:C11, C11:S12

Angles: C1–N2–C3 110°, C1–N2–C4 111°, C3–N2–C4 111°, N2–C4–C5 109°, C4–C5–O6 113°, C4–C5–C7 125°, O6–C5–C7 122°, C5–C7–C8 127°, C7–C8–C9 125°, C7–C8–S12 124°, C9–C8–S12 110°, C8–C9–C10 114°, C9–C10–C11 112°, C10–C11–S12 113°, C8–S12–C11 92°

C5=C7 Z: O6 and C8 on the same side

{"atoms": ["C", "N", "C", "C", "C", "O", "C", "C", "C", "C", "C", "S", "H", "H", "H", "H", "H", "H", "H", "H", "H", "H", "H", "H", "H"],
 "positions": [[-1.25, 3.4, -1.24], [-0.46, 2.2, -1.02], [0.86, 2.55, -0.52], [-1.13, 1.28, -0.12], [-0.49, -0.07, -0.22], [-0.16, -0.42, -1.49], [-0.27, -0.89, 0.82], [0.32, -2.21, 0.78], [0.53, -3.02, 1.87], [1.14, -4.26, 1.55], [1.38, -4.37, 0.21], [0.88, -2.99, -0.66], [-1.41, 3.97, -0.31], [-2.22, 3.13, -1.65], [-0.74, 4.05, -1.95], [1.38, 3.17, -1.24], [1.44, 1.64, -0.36], [0.8, 3.09, 0.44], [-2.17, 1.2, -0.44], [-1.13, 1.63, 0.92], [-0.2, 0.4, -2.0], [-0.57, -0.53, 1.8], [0.25, -2.72, 2.87], [1.38, -5.02, 2.27], [1.84, -5.2, -0.31]]}

# C/N=C(/CN(C)C)c1ccccc1

Double bond: N2=C3
Aromatic bonds: C8:C9, C8:C13, C9:C10, C10:C11, C11:C12, C12:C13

Angles: C1–N2–C3 121°, N2–C3–C4 117°, N2–C3–C8 125°, C4–C3–C8 117°, C3–C4–N5 112°, C4–N5–C6 111°, C4–N5–C7 110°, C6–N5–C7 110°, C3–C8–C9 120°, C3–C8–C13 121°, C9–C8–C13 119°, C8–C9–C10 120°, C9–C10–C11 120°, C10–C11–C12 120°, C11–C12–C13 121°, C8–C13–C12 120°

N2=C3 E: C1 and C4 on opposite sides

{"atoms": ["C", "N", "C", "C", "N", "C", "C", "C", "C", "C", "C", "C", "C", "H", "H", "H", "H", "H", "H", "H", "H", "H", "H", "H", "H", "H", "H", "H", "H"],
 "positions": [[-1.48, -2.27, -1.34], [-0.43, -2.07, -0.35], [0.13, -0.93, -0.21], [1.17, -0.8, 0.88], [0.66, -0.05, 2.02], [-0.32, -0.83, 2.76], [1.76, 0.33, 2.89], [-0.14, 0.28, -1.05], [0.1, 0.23, -2.43], [-0.11, 1.35, -3.22], [-0.56, 2.53, -2.65], [-0.79, 2.59, -1.28], [-0.57, 1.48, -0.48], [-1.89, -1.34, -1.75], [-1.08, -2.87, -2.15], [-2.27, -2.84, -0.87], [1.49, -1.81, 1.16], [2.03, -0.26, 0.48], [-1.14, -1.12, 2.11], [0.13, -1.75, 3.18], [-0.71, -0.23, 3.58], [2.47, 0.95, 2.35], [2.29, -0.54, 3.29], [1.37, 0.91, 3.73], [0.44, -0.7, -2.87], [0.07, 1.29, -4.28], [-0.73, 3.4, -3.27], [-1.14, 3.51, -0.83], [-0.72, 1.52, 0.59]]}

# COC[C@H](C#N)C[S@](C)=O

Double bond: S8=O10
Triple bond: C5#N6

Angles: C1–O2–C3 114°, O2–C3–C4 112°, C3–C4–C5 109°, C3–C4–C7 111°, C5–C4–C7 112°, C4–C5–N6 178°, C4–C7–S8 109°, C7–S8–C9 96°, C7–S8–O10 105°, C9–S8–O10 107°

C4 [C@H]: H16, C5, C7 anticlockwise seen from C3

{"atoms": ["C", "O", "C", "C", "C", "N", "C", "S", "C", "O", "H", "H", "H", "H", "H", "H", "H", "H", "H", "H", "H"],
 "positions": [[1.98, -1.11, 1.35], [1.06, -0.19, 1.92], [1.07, 1.07, 1.31], [0.52, 1.01, -0.13], [0.51, 2.36, -0.69], [0.48, 3.44, -1.1], [-0.86, 0.37, -0.17], [-1.14, -0.33, -1.82], [-2.63, -1.22, -1.39], [-0.06, -1.34, -1.99], [2.97, -0.66, 1.26], [2.02, -1.96, 2.02], [1.65, -1.45, 0.36], [2.08, 1.48, 1.28], [0.44, 1.71, 1.91], [1.2, 0.4, -0.74], [-0.88, -0.47, 0.53], [-1.65, 1.08, 0.06], [-3.4, -0.52, -1.08], [-2.4, -1.92, -0.59], [-2.95, -1.76, -2.28]]}